## Electron affinities of radicals, calculated (gas phase, 298.15 K, ±0.02 eV)

| radical | anion | electron affinity (eV) |
| --- | --- | --- |
| CC(=O)[C]1CCCC(Br)O1 | CC(=O)[C-]1CCCC(Br)O1 | 1.700 |
| [CH2]C(=O)C1CCCC(Br)O1 | [CH2-]C(=O)C1CCCC(Br)O1 | 2.130 |
| COC(CB([O])O)OC | COC(CB([O-])O)OC | 3.051 |